## Binding of pairs of molecules, calculated (gas phase, best geometry found, against the relaxed molecules far apart, machine-learned potential, ±0.1 kcal/mol)

pair: energy gained on contact (kcal/mol), closest contact
- Oc1ccccc1 (phenol) with CC(C)(C)C (neopentane): 3.0, H···H 2.70 Å